Distorted molecules: calculated positions (Å), displacements from the relaxed shape (Å), forces (eV/Å, ±0.009) and work on the way back, half of force times distance (eV); atoms in the order of the SMILES, hydrogens last

# N#CCc1ccc(-c2ccc(Cl)cc2)cc1

Positions:
N1 3.28 4.49 -0.93
C2 2.18 4.32 -0.97
C3 0.67 4.03 -0.95
C4 0.37 2.65 -0.59
C5 -0.03 2.32 0.63
C6 -0.29 0.92 0.94
C7 -0.06 -0.14 0.07
C8 -0.44 -1.48 0.32
C9 -1.43 -1.87 1.12
C10 -1.74 -3.17 1.54
C11 -0.95 -4.13 1.04
Cl12 -1.27 -5.79 1.47
C13 0.11 -3.89 0.27
C14 0.36 -2.57 -0.15
C15 0.31 0.24 -1.20
C16 0.53 1.56 -1.63
H17 0.34 4.24 -1.97
H18 0.15 4.76 -0.32
H19 -0.17 3.02 1.44
H20 -0.61 0.73 1.96
H21 -2.06 -1.05 1.54
H22 -2.64 -3.44 2.18
H23 0.75 -4.69 -0.19
H24 1.29 -2.34 -0.65
H25 0.42 -0.59 -2.01
H26 0.82 1.84 -2.63

Displacements:
N1 0.01 -0.04 0.03
C2 0.05 0.01 0.02
C3 -0.03 0.01 0.07
C4 -0.03 0.07 0.07
C5 -0.01 0.07 0.01
C6 -0.01 -0.01 -0.02
C7 0.07 -0.04 0.05
C8 -0.03 0.02 -0.05
C9 0.05 -0.04 -0.09
C10 0.01 -0.02 -0.01
C11 -0.02 0.03 0.00
Cl12 -0.02 0.02 0.01
C13 -0.03 -0.03 0.06
C14 -0.03 -0.04 -0.03
C15 0.02 -0.01 0.07
C16 -0.03 -0.01 -0.02
H17 0.01 0.00 0.06
H18 -0.05 0.06 0.02
H19 -0.03 0.00 0.07
H20 -0.02 0.05 -0.01
H21 0.07 0.00 -0.04
H22 -0.06 -0.04 0.00
H23 -0.02 -0.04 -0.03
H24 0.05 -0.04 0.10
H25 0.03 -0.07 0.01
H26 -0.06 0.03 -0.02

Forces:
N1 5.28 0.86 0.06
C2 -6.97 -1.11 0.27
C3 1.70 1.74 -0.91
C4 0.81 -2.32 -3.70
C5 -0.90 -3.24 1.99
C6 0.21 1.01 1.07
C7 -0.81 2.99 0.08
C8 2.51 -3.41 -0.61
C9 -3.78 1.61 2.95
C10 -1.85 1.11 0.57
C11 -1.18 -3.03 1.49
Cl12 -0.08 -0.04 0.03
C13 3.12 1.21 -3.52
C14 0.15 0.31 0.80
C15 1.19 -0.27 -4.12
C16 -0.51 1.01 3.13
H17 -0.10 0.02 -0.15
H18 0.36 -0.18 0.08
H19 -0.01 0.28 -0.06
H20 0.05 -0.11 -0.32
H21 0.45 -0.88 -0.39
H22 1.42 0.66 -0.88
H23 -0.74 0.64 0.89
H24 -0.07 -0.18 -0.36
H25 -0.20 1.57 1.51
H26 -0.05 -0.24 0.10

Work:
N1 -0.01
C2 0.18
C3 0.05
C4 0.22
C5 0.10
C6 0.02
C7 0.09
C8 0.06
C9 0.26
C10 0.02
C11 0.03
Cl12 0.00
C13 0.17
C14 0.02
C15 0.13
C16 0.03
H17 0.00
H18 0.01
H19 0.00
H20 0.00
H21 -0.02
H22 0.06
H23 0.02
H24 0.02
H25 0.05
H26 0.00

Sum of the work: 1.51 eV. Energy above the relaxed shape: 1.50 eV

# N#CC[C@@H]1C[C@@H]1CN

Positions:
N1 -0.28 1.10 -2.96
C2 0.44 0.71 -2.14
C3 1.31 0.22 -1.07
C4 0.93 0.79 0.27
C5 1.15 -0.05 1.50
C6 -0.25 0.25 1.05
C7 -1.13 -0.84 0.52
N8 -2.25 -0.26 -0.22
H9 2.34 0.48 -1.32
H10 1.26 -0.87 -1.07
H11 1.10 1.85 0.37
H12 1.51 -1.06 1.34
H13 1.53 0.42 2.39
H14 -0.79 0.99 1.62
H15 -0.53 -1.55 -0.07
H16 -1.54 -1.40 1.36
H17 -2.84 -0.93 -0.50
H18 -1.93 0.22 -1.05

Displacements:
N1 0.00 0.00 0.00
C2 0.00 0.00 0.00
C3 0.00 0.00 0.00
C4 0.00 0.00 0.00
C5 0.00 0.00 0.00
C6 0.00 0.00 0.00
C7 0.00 0.00 0.00
N8 0.00 0.00 0.00
H9 0.00 0.00 0.00
H10 0.00 0.00 0.00
H11 0.00 0.00 0.00
H12 0.00 0.00 0.00
H13 0.00 0.00 0.00
H14 0.00 0.00 0.00
H15 0.00 0.00 0.00
H16 0.00 0.00 0.00
H17 0.05 0.05 0.03
H18 0.00 0.00 0.00

Forces:
N1 0.00 0.00 0.01
C2 0.01 -0.01 0.00
C3 0.01 0.03 -0.03
C4 -0.02 0.00 0.03
C5 0.01 -0.01 0.00
C6 0.02 -0.03 -0.01
C7 -0.02 0.11 0.00
N8 2.90 3.08 1.26
H9 -0.02 -0.01 0.00
H10 0.00 -0.01 0.00
H11 0.00 -0.02 0.00
H12 0.00 0.01 0.00
H13 0.00 0.01 0.01
H14 0.00 0.01 0.01
H15 0.00 0.00 -0.01
H16 -0.01 0.00 0.00
H17 -2.96 -3.25 -1.31
H18 0.05 0.09 0.03

Work:
N1 0.00
C2 0.00
C3 0.00
C4 0.00
C5 0.00
C6 0.00
C7 0.00
N8 0.00
H9 0.00
H10 0.00
H11 0.00
H12 0.00
H13 0.00
H14 0.00
H15 0.00
H16 0.00
H17 0.17
H18 0.00

Sum of the work: 0.17 eV. Energy above the relaxed shape: 0.17 eV